Conformers of C#CC[C@H]1CN[C@H]1C, computed (gas phase, atoms numbered as in the SMILES, hydrogens last, from a machine-learned potential, ±0.4 kJ/mol)

| conformer | shape | energy above the lowest (kJ/mol) |
| --- | --- | --- |
| 1 | C2-C3-C4-C5 75° | 0.0 |
| 2 | C2-C3-C4-C5 -173° | 3.6 |
| 3 | C2-C3-C4-C5 69° | 5.3 |
| 4 | C2-C3-C4-C5 -174° | 8.8 |
| 5 | C2-C3-C4-C5 -38° | 9.7 |